## Bond strengths (calculated, isolated molecules, 298.15 K, from a machine-learned potential, ±0.02 eV)

### CSCC(O)COP(=O)(O)O

bond,radicals formed,bond dissociation enthalpy (eV)
C-S,methyl radical ([CH3]) + O=P(O)(O)OCC(O)C[S],3.200
C-S,C[S] + [CH2]C(O)COP(=O)(O)O,3.208
C-C,[CH2]SC + O=P(O)(O)OC[CH]O,3.362
C-C,CSC[CH]O + [CH2]OP(=O)(O)O,3.861
C-H,[CH2]SCC(O)COP(=O)(O)O + hydrogen atom ([H]),4.044
C-H,CSC[C](O)COP(=O)(O)O + hydrogen atom ([H]),4.044
C-H,CS[CH]C(O)COP(=O)(O)O + hydrogen atom ([H]),4.066
C-O,[CH2]C(O)CSC + [O]P(=O)(O)O,4.200
C-O,CSC[CH]COP(=O)(O)O + hydroxyl radical ([OH]),4.203
C-H,CSCC(O)[CH]OP(=O)(O)O + hydrogen atom ([H]),4.273
O-H,CSCC([O])COP(=O)(O)O + hydrogen atom ([H]),4.704
O-H,CSCC(O)COP([O])(=O)O + hydrogen atom ([H]),4.991
O-P,CSCC(O)C[O] + O=[P](O)O,5.015
O-P,CSCC(O)CO[P](=O)O + hydroxyl radical ([OH]),5.442

### CSCC(O)CP(=O)(O)O

bond,radicals formed,bond dissociation enthalpy (eV)
C-S,methyl radical ([CH3]) + O=P(O)(O)CC(O)C[S],3.239
C-S,C[S] + [CH2]C(O)CP(=O)(O)O,3.298
C-C,[CH2]SC + O=P(O)(O)C[CH]O,3.470
C-C,CSC[CH]O + [CH2]P(=O)(O)O,3.851
C-H,CSC[C](O)CP(=O)(O)O + hydrogen atom ([H]),4.046
C-O,CSC[CH]CP(=O)(O)O + hydroxyl radical ([OH]),4.064
C-H,[CH2]SCC(O)CP(=O)(O)O + hydrogen atom ([H]),4.104
C-H,CS[CH]C(O)CP(=O)(O)O + hydrogen atom ([H]),4.150
C-P,[CH2]C(O)CSC + O=[P](O)O,4.166
C-H,CSCC(O)[CH]P(=O)(O)O + hydrogen atom ([H]),4.391
O-H,CSCC([O])CP(=O)(O)O + hydrogen atom ([H]),4.810
O-H,CSCC(O)CP([O])(=O)O + hydrogen atom ([H]),5.000
O-P,CSCC(O)C[P](=O)O + hydroxyl radical ([OH]),5.314

### CSCC(O)CS

bond,radicals formed,bond dissociation enthalpy (eV)
C-S,methyl radical ([CH3]) + OC(C[S])CS,3.193
C-S,C[S] + [CH2]C(O)CS,3.226
C-S,[CH2]C(O)CSC + sulfanyl radical ([SH]),3.299
C-C,[CH2]SC + O[CH]CS,3.425
C-C,CSC[CH]O + [CH2]S,3.459
S-H,CSCC(O)C[S] + hydrogen atom ([H]),3.800
C-H,CSC[C](O)CS + hydrogen atom ([H]),3.997
C-H,[CH2]SCC(O)CS + hydrogen atom ([H]),4.084
C-H,CSCC(O)[CH]S + hydrogen atom ([H]),4.097
C-H,CS[CH]C(O)CS + hydrogen atom ([H]),4.135
C-O,CSC[CH]CS + hydroxyl radical ([OH]),4.141
O-H,CSCC([O])CS + hydrogen atom ([H]),4.687